## Computed enthalpies of homolysis (isolated molecules, 298.15 K, some bonds left out, ±0.5 kcal/mol)

### C=CC1COC(C#N)C1

bond	radicals formed	enthalpy of homolysis (kcal/mol)
C-H	C=C[C]1COC(C#N)C1 + hydrogen atom ([H])	83.6
C-H	C=CC1CO[C](C#N)C1 + hydrogen atom ([H])	84.9
C-H	C=CC1[CH]OC(C#N)C1 + hydrogen atom ([H])	95.0
C-C	vinyl radical ([CH]=C) + N#CC1C[CH]CO1	98.9
C-H	C=CC1[CH]C(C#N)OC1 + hydrogen atom ([H])	99.6
C-H	C=[C]C1COC(C#N)C1 + hydrogen atom ([H])	108.7
C-H	[CH]=CC1COC(C#N)C1 + hydrogen atom ([H])	111.8
C-C	C=CC1C[CH]OC1 + [C]#N	112.5

### CSC1OC1OC(C)=O

bond	radicals formed	enthalpy of homolysis (kcal/mol)
C-S	methyl radical ([CH3]) + CC(=O)OC1OC1[S]	73.8
C-S	C[S] + CC(=O)OC1[CH]O1	78.3
C-C	CSC1OC1O[C]=O + methyl radical ([CH3])	94.7
C-O	CSC1[CH]O1 + CC([O])=O	95.2
C-H	[CH2]SC1OC1OC(C)=O + hydrogen atom ([H])	95.5
C-H	[CH2]C(=O)OC1OC1SC + hydrogen atom ([H])	98.6
C-H	CS[C]1OC1OC(C)=O + hydrogen atom ([H])	98.9
C-H	CSC1O[C]1OC(C)=O + hydrogen atom ([H])	105.4

### COC1CCOCC1O

bond	radicals formed	enthalpy of homolysis (kcal/mol)
C-O	methyl radical ([CH3]) + [O]C1CCOCC1O	83.7
C-O	methoxy radical (C[O]) + OC1[CH]CCOC1	88.3
C-H	COC1CCOC[C]1O + hydrogen atom ([H])	95.2
C-H	[CH2]OC1CCOCC1O + hydrogen atom ([H])	96.2
C-H	CO[C]1CCOCC1O + hydrogen atom ([H])	96.7
C-H	COC1C[CH]OCC1O + hydrogen atom ([H])	97.1
C-H	COC1CCO[CH]C1O + hydrogen atom ([H])	97.4
C-O	COC1[CH]COCC1 + hydroxyl radical ([OH])	98.6
C-H	COC1[CH]COCC1O + hydrogen atom ([H])	101.0
O-H	COC1CCOCC1[O] + hydrogen atom ([H])	105.2

### c1cc2nocc2nn1

bond	radicals formed	enthalpy of homolysis (kcal/mol)
C-H	[c]1cc2nocc2nn1 + hydrogen atom ([H])	112.1
C-H	[c]1cnnc2conc12 + hydrogen atom ([H])	112.8
C-H	[c]1onc2ccnnc12 + hydrogen atom ([H])	119.7

### C#CCC(=O)S

bond	radicals formed	enthalpy of homolysis (kcal/mol)
C-C	C#C[CH2] + O=[C]S	68.3
C-S	C#CC[C]=O + sulfanyl radical ([SH])	74.9
C-H	C#C[CH]C(=O)S + hydrogen atom ([H])	84.6
S-H	C#CCC(=O)[S] + hydrogen atom ([H])	87.8
C-C	[C]#C + [CH2]C(=O)S	118.3
C-H	[C]#CCC(=O)S + hydrogen atom ([H])	133.9

### CCS(=O)(=O)NC

bond	radicals formed	enthalpy of homolysis (kcal/mol)
C-S	ethyl radical ([CH2]C) + CN[S](=O)=O	74.2
N-S	CC[S](=O)=O + C[NH]	74.4
C-N	CCS([NH])(=O)=O + methyl radical ([CH3])	86.9
C-C	methyl radical ([CH3]) + [CH2]S(=O)(=O)NC	93.1
C-H	[CH2]NS(=O)(=O)CC + hydrogen atom ([H])	95.4
N-H	CCS(=O)(=O)[N]C + hydrogen atom ([H])	99.3
C-H	C[CH]S(=O)(=O)NC + hydrogen atom ([H])	100.0
C-H	[CH2]CS(=O)(=O)NC + hydrogen atom ([H])	101.7

### NC1COC(C2CC2)C1

bond	radicals formed	enthalpy of homolysis (kcal/mol)
C-N	amino radical ([NH2]) + [CH]1COC(C2CC2)C1	84.7
C-H	NC1CO[C](C2CC2)C1 + hydrogen atom ([H])	91.3
C-H	N[C]1COC(C2CC2)C1 + hydrogen atom ([H])	92.1
C-H	NC1[CH]OC(C2CC2)C1 + hydrogen atom ([H])	93.4
C-C	NC1C[CH]OC1 + [CH]1CC1	94.4
C-H	NC1[CH]C(C2CC2)OC1 + hydrogen atom ([H])	98.4
N-H	[NH]C1COC(C2CC2)C1 + hydrogen atom ([H])	99.8
C-H	NC1COC([C]2CC2)C1 + hydrogen atom ([H])	107.0
C-H	NC1COC(C2[CH]C2)C1 + hydrogen atom ([H])	109.0

### NC(F)C(=O)OCO

bond	radicals formed	enthalpy of homolysis (kcal/mol)
C-H	N[C](F)C(=O)OCO + hydrogen atom ([H])	87.5
C-N	amino radical ([NH2]) + O=C([CH]F)OCO	88.5
C-C	N[CH]F + O=[C]OCO	90.4
C-O	NC(F)C([O])=O + [CH2]O	95.4
C-F	N[CH]C(=O)OCO + fluorine atom ([F])	96.7
C-H	NC(F)C(=O)O[CH]O + hydrogen atom ([H])	99.1
C-O	NC(F)[C]=O + [O]CO	99.3
C-O	[CH2]OC(=O)C(N)F + hydroxyl radical ([OH])	100.8
N-H	[NH]C(F)C(=O)OCO + hydrogen atom ([H])	106.4
O-H	NC(F)C(=O)OC[O] + hydrogen atom ([H])	107.6